## Bonds broken and formed, computed (gas phase, 298.15 K, bond dissociation enthalpies in kJ/mol, ±2 kJ/mol)

FC(F)N1CCCO1 + F -> FF + FCN1CCCO1; broken F-C in FC(F)N1CCCO1 506, F-H in F 570; formed F-F in FF 160, C-H in FCN1CCCO1 419; ΔH 1076 - 579 = 497 kJ/mol

CNC(=O)NCCl + Br -> CNBr + O=CNCCl; broken N-C in CNC(=O)NCCl 402, Br-H in Br 365; formed N-Br in CNBr 207, C-H in O=CNCCl 394; ΔH 767 - 601 = 166 kJ/mol